Bond strengths, computed (isolated molecules, 298.15 K, ±2 kJ/mol)

**NC(=O)c1ccc2c(-c3ccccc3)c[nH]c2c1**

bond	radicals formed	bond dissociation enthalpy (kJ/mol)
C-C	NC(=O)c1ccc2[c]c[nH]c2c1 + phenyl radical, [c]1ccccc1	525
C-H	NC(=O)c1ccc2c(-c3ccccc3)[c][nH]c2c1 + hydrogen atom, [H]	499
C-H	NC(=O)c1ccc2c(-c3cc[c]cc3)c[nH]c2c1 + hydrogen atom, [H]	473
C-H	NC(=O)c1c[c]c2c(-c3ccccc3)c[nH]c2c1 + hydrogen atom, [H]	472
C-H	NC(=O)c1[c]c2[nH]cc(-c3ccccc3)c2cc1 + hydrogen atom, [H]	471
C-H	NC(=O)c1ccc2c(-c3c[c]ccc3)c[nH]c2c1 + hydrogen atom, [H]	471
C-H	NC(=O)c1ccc2c(-c3[c]cccc3)c[nH]c2c1 + hydrogen atom, [H]	469
C-H	NC(=O)c1[c]cc2c(-c3ccccc3)c[nH]c2c1 + hydrogen atom, [H]	464
N-H	[NH]C(=O)c1ccc2c(-c3ccccc3)c[nH]c2c1 + hydrogen atom, [H]	460
C-C	N[C]=O + [c]1ccc2c(-c3ccccc3)c[nH]c2c1	427
C-N	amino radical, [NH2] + O=[C]c1ccc2c(-c3ccccc3)c[nH]c2c1	408
N-H	NC(=O)c1ccc2c(c1)[N]C=C2c1ccccc1 + hydrogen atom, [H]	371

**CSCNc1ccccc1**

bond	radicals formed	bond dissociation enthalpy (kJ/mol)
C-H	CSCNc1cc[c]cc1 + hydrogen atom, [H]	475
C-H	CSCNc1c[c]ccc1 + hydrogen atom, [H]	470
C-H	CSCNc1[c]cccc1 + hydrogen atom, [H]	469
C-N	CSC[NH] + phenyl radical, [c]1ccccc1	419
C-H	[CH2]SCNc1ccccc1 + hydrogen atom, [H]	394
N-H	CSC[N]c1ccccc1 + hydrogen atom, [H]	371
C-H	CS[CH]Nc1ccccc1 + hydrogen atom, [H]	367
C-S	methyl radical, [CH3] + [S]CNc1ccccc1	308
C-N	[CH2]SC + [NH]c1ccccc1	276
C-S	C[S] + [CH2]Nc1ccccc1	270

**NCCSCN**

bond	radicals formed	bond dissociation enthalpy (kJ/mol)
N-H	[NH]CSCCN + hydrogen atom, [H]	418
N-H	[NH]CCSCN + hydrogen atom, [H]	418
C-H	NC[CH]SCN + hydrogen atom, [H]	388
C-H	N[CH]CSCN + hydrogen atom, [H]	377
C-H	N[CH]SCCN + hydrogen atom, [H]	371
C-N	amino radical, [NH2] + [CH2]CSCN	355
C-N	[CH2]SCCN + amino radical, [NH2]	331
C-C	[CH2]N + [CH2]SCN	312
C-S	[CH2]CN + NC[S]	310
C-S	NCC[S] + [CH2]N	281

**C#CCC(=O)c1cccc(C(=O)OC)c1**

bond	radicals formed	bond dissociation enthalpy (kJ/mol)
C-H	[C]#CCC(=O)c1cccc(C(=O)OC)c1 + hydrogen atom, [H]	560
C-C	[C]#C + [CH2]C(=O)c1cccc(C(=O)OC)c1	492
C-H	C#CCC(=O)c1cc[c]c(C(=O)OC)c1 + hydrogen atom, [H]	477
C-H	C#CCC(=O)c1c[c]cc(C(=O)OC)c1 + hydrogen atom, [H]	473
C-H	C#CCC(=O)c1[c]c(C(=O)OC)ccc1 + hydrogen atom, [H]	473
C-H	C#CCC(=O)c1[c]ccc(C(=O)OC)c1 + hydrogen atom, [H]	471
C-C	C#CCC(=O)c1c[c]ccc1 + CO[C]=O	451
C-O	C#CCC(=O)c1cccc([C]=O)c1 + methoxy radical, C[O]	423
C-H	C#CCC(=O)c1cccc(C(=O)O[CH2])c1 + hydrogen atom, [H]	416
C-C	C#CC[C]=O + COC(=O)c1c[c]ccc1	414
C-O	C#CCC(=O)c1cccc(C([O])=O)c1 + methyl radical, [CH3]	369
C-H	C#C[CH]C(=O)c1cccc(C(=O)OC)c1 + hydrogen atom, [H]	357
C-C	C#C[CH2] + COC(=O)c1cccc([C]=O)c1	301

**CCc1ccnc(-c2ccccc2)c1**

bond	radicals formed	bond dissociation enthalpy (kJ/mol)
C-C	CCc1c[c]ncc1 + phenyl radical, [c]1ccccc1	477
C-H	CCc1[c]cnc(-c2ccccc2)c1 + hydrogen atom, [H]	475
C-H	CCc1ccnc(-c2cc[c]cc2)c1 + hydrogen atom, [H]	472
C-H	CCc1ccnc(-c2c[c]ccc2)c1 + hydrogen atom, [H]	471
C-H	CCc1[c]c(-c2ccccc2)ncc1 + hydrogen atom, [H]	467
C-H	CCc1ccnc(-c2[c]cccc2)c1 + hydrogen atom, [H]	466
C-H	CCc1c[c]nc(-c2ccccc2)c1 + hydrogen atom, [H]	447
C-C	ethyl radical, [CH2]C + [c]1ccnc(-c2ccccc2)c1	428
C-H	[CH2]Cc1ccnc(-c2ccccc2)c1 + hydrogen atom, [H]	426
C-H	C[CH]c1ccnc(-c2ccccc2)c1 + hydrogen atom, [H]	368
C-C	methyl radical, [CH3] + [CH2]c1ccnc(-c2ccccc2)c1	330

**CC(=O)CC(C)CCl**

bond	radicals formed	bond dissociation enthalpy (kJ/mol)
C-H	[CH2]C(CCl)CC(C)=O + hydrogen atom, [H]	428
C-H	CC(=O)CC(C)[CH]Cl + hydrogen atom, [H]	412
C-H	[CH2]C(=O)CC(C)CCl + hydrogen atom, [H]	409
C-H	C[C](CCl)CC(C)=O + hydrogen atom, [H]	405
C-H	CC(=O)[CH]C(C)CCl + hydrogen atom, [H]	390
C-C	CC(=O)C[CH]CCl + methyl radical, [CH3]	372
C-C	C[CH]CC(C)=O + [CH2]Cl	371
C-Cl	[CH2]C(C)CC(C)=O + chlorine atom, [Cl]	361
C-C	methyl radical, [CH3] + CC(CCl)C[C]=O	357
C-C	acetyl radical, C[C]=O + [CH2]C(C)CCl	355
C-C	[CH2]C(C)=O + C[CH]CCl	346